Bond dissociation enthalpy by substituent, computed (isolated molecules, 298.15 K, ±0.02 eV)

substituent: molecule; product; bond dissociation enthalpy (eV)
phenyl: CC#CCOC(=O)OCc1ccccc1; CC#CCOC(=O)O[CH]c1ccccc1 + [H]; 3.756
formyl: CC#CCOC(=O)OCC=O; CC#CCOC(=O)O[CH]C=O + [H]; 3.837
methyl: CC#CCOC(=O)OCC; CC#CCOC(=O)O[CH]C + [H]; 4.259
2-oxopropyl: CC#CCOC(=O)OCCC(C)=O; CC#CCOC(=O)O[CH]CC(C)=O + [H]; 4.270
ethyl: CC#CCOC(=O)OCCC; CC#CCOC(=O)O[CH]CC + [H]; 4.275
propargyl: C#CCCOC(=O)OCC#CC; C#CC[CH]OC(=O)OCC#CC + [H]; 4.330
H: CC#CCOC(=O)OC; [CH2]OC(=O)OCC#CC + [H]; 4.330